## Tautomers, calculated (isolated molecules, 298.15 K, from a machine-learned potential, ±0.4 kcal/mol)

| tautomer A | tautomer B | ΔH (A to B) (kcal/mol) | ΔG (A to B) (kcal/mol) |
| --- | --- | --- | --- |
| NCNC(=O)N[N+](=O)[O-] | NCNC(O)=N[N+](=O)[O-] | 5.0 | 5.7 |
| NCNC(=O)N[N+](=O)[O-] | NCN=C(O)N[N+](=O)[O-] | 18.3 | 18.8 |
| NCNC(N)=O | NCN=C(N)O | 13.8 | 14.4 |
| NCNC(N)=O | N=C(O)NCN | 16.5 | 16.5 |
| NNC(=O)NCF | NNC(O)=NCF | 15.8 | 15.8 |
| NNC(=O)NCF | NN=C(O)NCF | 11.2 | 11.5 |
| O=C(NCO)NCF | OCN=C(O)NCF | 15.6 | 15.6 |
| O=C(NCO)NCF | OCNC(O)=NCF | 14.5 | 14.8 |
| O=C(NCO)NCO | OCN=C(O)NCO | 15.1 | 15.2 |
| O=C(NF)NB(O)O | OB(O)NC(O)=NF | 6.5 | 6.4 |
| O=C(NF)NB(O)O | OB(O)N=C(O)NF | 22.8 | 22.5 |
| C#CCNC(=S)NC | C#CCNC(S)=NC | 11.3 | 11.9 |
| C#CCNC(=S)NC | C#CCN=C(S)NC | 10.1 | 11.1 |
| C#CCNC(=S)NCF | C#CCNC(S)=NCF | 11.3 | 11.4 |
| C#CCNC(=S)NCF | C#CCN=C(S)NCF | 10.7 | 10.9 |